**Calculated reaction thermochemistry (gas phase, 298.15 K, machine-learned potential, ±4 kJ/mol)**

reaction,reaction enthalpy (kJ/mol),ΔG (kJ/mol)
C=CC([SiH3])c1ccccc1 + C → C=CC[SiH3] + Cc1ccccc1,10,-2
C=CC([SiH3])c1ccccc1 + C=CC=C → [SiH3]C(c1ccccc1)C1CC=CCC1,-165,-102
C=CC([SiH3])c1ccccc1 + BrBr → [SiH3]C(c1ccccc1)C(Br)CBr,-123,-71
C=CC([SiH3])c1ccccc1 + Br → [SiH3]C(CCBr)c1ccccc1,-75,-27
C=CC([SiH3])c1ccccc1 + Cl → CC(Cl)C([SiH3])c1ccccc1,-72,-25
C=CC([SiH3])c1ccccc1 + ClCl → C=CC([SiH3])(Cl)c1ccccc1 + Cl,-114,-109
C=CC([SiH3])c1ccccc1 + O[N+](=O)[O-] → C=CC([SiH3])c1ccc([N+](=O)[O-])cc1 + O,-129,-123
C=CC([SiH3])c1ccccc1 + O → CC(O)C([SiH3])c1ccccc1,-54,-6
C=CC(c1ccccc1)c1ccc(OC)cc1 + [H][H] → CCC(c1ccccc1)c1ccc(OC)cc1,-126,-89
C=CC(c1ccccc1)c1ccc(OC)cc1 + ClCl → C=CC(c1ccc(OC)cc1)c1cccc(Cl)c1 + Cl,-124,-121
C=CC(c1ccccc1)c1ccc(OC)cc1 + C → C=C + COc1ccc(C(C)c2ccccc2)cc1,22,18
C=CC(c1ccccc1)c1ccc(OC)cc1 + ClCl → C=CC(Cl)(c1ccccc1)c1ccc(OC)cc1 + Cl,-119,-115
C=CC(c1ccccc1)c1ccc(OC)cc1 + O → COc1ccc(C(c2ccccc2)C(C)O)cc1,-55,-7
C=CC(c1ccccc1)c1ccc(OC)cc1 + O[N+](=O)[O-] → C=CC(c1ccccc1)c1ccc(OC)c([N+](=O)[O-])c1 + O,-106,-99
C=CC(c1ccccc1)c1ccc(OC)cc1 + ClCl → C=CC(c1ccc(Cl)cc1)c1ccc(OC)cc1 + Cl,-123,-121
C=CC(c1ccccc1)c1ccc(OC)cc1 + ClCl → C=CC(c1ccccc1)c1ccc(OCCl)cc1 + Cl,-126,-123
C=CCC(C)c1ccccc1 + C=CC=C → CC(CC1CC=CCC1)c1ccccc1,-166,-102
C=CCC(C)c1ccccc1 + BrBr → CC(CC(Br)CBr)c1ccccc1,-125,-73
C=CCC(C)c1ccccc1 + ClCl → C=CCC(C)c1ccccc1Cl + Cl,-122,-118
C=CCC(C)c1ccccc1 + O[N+](=O)[O-] → C=CCC(C)c1ccc([N+](=O)[O-])cc1 + O,-130,-124
C=CCC(C)c1ccccc1 + Br → CC(Br)CC(C)c1ccccc1,-88,-40
C=CCC(C)c1ccccc1 + [H][H] → CCCC(C)c1ccccc1,-126,-90
C=CCC(C)c1ccccc1 + Br → CC(CCCBr)c1ccccc1,-73,-27
C=CCC(C)c1ccccc1 + ClCl → C=CCC(C)c1cccc(Cl)c1 + Cl,-124,-122
C=CCC(c1ccccc1)c1ccc(N)cc1 + ClCl → C=CCC(c1ccc(N)cc1)c1ccc(Cl)cc1 + Cl,-124,-121
C=CCC(c1ccccc1)c1ccc(N)cc1 + O[N+](=O)[O-] → C=CCC(c1ccc(N)cc1)c1ccc([N+](=O)[O-])cc1 + O,-131,-125
C=CCC(c1ccccc1)c1ccc(N)cc1 + C → C=CC + CC(c1ccccc1)c1ccc(N)cc1,11,3
C=CCC(c1ccccc1)c1ccc(N)cc1 + ClCl → C=CC(Cl)C(c1ccccc1)c1ccc(N)cc1 + Cl,-124,-121
C=CCC(c1ccccc1)c1ccc(N)cc1 + O[N+](=O)[O-] → C=CCC(c1ccccc1)c1ccc(N)cc1[N+](=O)[O-] + O,-120,-112
C=CCC(c1ccccc1)c1ccc(N)cc1 + ClCl → C=CCC(Cl)(c1ccccc1)c1ccc(N)cc1 + Cl,-123,-118
C=CCC(c1ccccc1)c1ccc(N)cc1 + C → C=CCC + Nc1ccc(Cc2ccccc2)cc1,16,5
C=CCC(c1ccccc1)c1ccc(N)cc1 + C=CC=C → Nc1ccc(C(CC2CC=CCC2)c2ccccc2)cc1,-166,-102
CC#CC(F)c1ccccc1 + ClCl → CC#CC(F)c1cccc(Cl)c1 + Cl,-123,-120
CC#CC(F)c1ccccc1 + ClCl → CC#CC(F)(Cl)c1ccccc1 + Cl,-121,-118
CC#CC(F)c1ccccc1 + [H][H] → CC=CC(F)c1ccccc1,-178,-137
CC#CC(F)c1ccccc1 + O[N+](=O)[O-] → CC#CC(F)c1ccccc1[N+](=O)[O-] + O,-118,-109
CC#CC(F)c1ccccc1 + O[N+](=O)[O-] → CC#CC(F)c1cccc([N+](=O)[O-])c1 + O,-128,-122
CC#CC(F)c1ccccc1 + ClCl → FC(C#CCCl)c1ccccc1 + Cl,-99,-94
CC#CC(F)c1ccccc1 + ClCl → CC#CC(F)c1ccccc1Cl + Cl,-123,-120
CC#CC(F)c1ccccc1 + C → C#CC(F)c1ccccc1 + CC,33,33
CC#CC(c1ccccc1)C(F)(F)F + ClCl → CC#CC(Cl)(c1ccccc1)C(F)(F)F + Cl,-95,-91
CC#CC(c1ccccc1)C(F)(F)F + O[N+](=O)[O-] → CC#CC(c1cccc([N+](=O)[O-])c1)C(F)(F)F + O,-126,-118
CC#CC(c1ccccc1)C(F)(F)F + ClCl → CC#CC(c1cccc(Cl)c1)C(F)(F)F + Cl,-122,-119
CC#CC(c1ccccc1)C(F)(F)F + ClCl → FC(F)(F)C(C#CCCl)c1ccccc1 + Cl,-99,-94
CC#CC(c1ccccc1)C(F)(F)F + [H][H] → CC=CC(c1ccccc1)C(F)(F)F,-168,-127
CC#CC(c1ccccc1)C(F)(F)F + C → CC#CC(C)c1ccccc1 + FC(F)F,27,19
CC#CC(c1ccccc1)C(F)(F)F + ClCl → CC#CC(c1ccc(Cl)cc1)C(F)(F)F + Cl,-122,-120
CC#CC(c1ccccc1)C(F)(F)F + O[N+](=O)[O-] → CC#CC(c1ccc([N+](=O)[O-])cc1)C(F)(F)F + O,-125,-119
CC(=O)C(OC(F)(F)F)c1ccccc1 + C → CC(=O)COC(F)(F)F + Cc1ccccc1,20,6
CC(=O)C(OC(F)(F)F)c1ccccc1 + ClCl → CC(=O)C(OC(F)(F)F)c1cccc(Cl)c1 + Cl,-121,-118
CC(=O)C(OC(F)(F)F)c1ccccc1 + [H][H] → CC(O)C(OC(F)(F)F)c1ccccc1,-76,-37
CC(=O)C(OC(F)(F)F)c1ccccc1 + C#N → CC(O)(C#N)C(OC(F)(F)F)c1ccccc1,-42,8
CC(=O)C(OC(F)(F)F)c1ccccc1 + CN → CN=C(C)C(OC(F)(F)F)c1ccccc1 + O,-10,-6
CC(=O)C(OC(F)(F)F)c1ccccc1 + O[N+](=O)[O-] → CC(=O)C(OC(F)(F)F)c1ccccc1[N+](=O)[O-] + O,-112,-104
CC(=O)C(OC(F)(F)F)c1ccccc1 + ClCl → CC(=O)C(OC(F)(F)F)c1ccc(Cl)cc1 + Cl,-121,-119
CC(=O)C(OC(F)(F)F)c1ccccc1 + O[N+](=O)[O-] → CC(=O)C(OC(F)(F)F)c1ccc([N+](=O)[O-])cc1 + O,-123,-117
CC(=O)C(c1ccccc1)C(C)(C)C + [H][H] → CC(O)C(c1ccccc1)C(C)(C)C,-48,-8
CC(=O)C(c1ccccc1)C(C)(C)C + CO → COC(C)(O)C(c1ccccc1)C(C)(C)C,-12,47
CC(=O)C(c1ccccc1)C(C)(C)C + ClCl → CC(=O)C(Cl)(c1ccccc1)C(C)(C)C + Cl,-109,-103
CC(=O)C(c1ccccc1)C(C)(C)C + C#N → CC(C)(C)C(c1ccccc1)C(C)(O)C#N,-24,28
CC(=O)C(c1ccccc1)C(C)(C)C + O[N+](=O)[O-] → CC(=O)C(c1ccccc1[N+](=O)[O-])C(C)(C)C + O,-115,-108
CC(=O)C(c1ccccc1)C(C)(C)C + ClCl → CC(=O)C(c1ccc(Cl)cc1)C(C)(C)C + Cl,-123,-121
CC(=O)C(c1ccccc1)C(C)(C)C + CN → CN=C(C)C(c1ccccc1)C(C)(C)C + O,3,8
CC(=O)C(c1ccccc1)C(C)(C)C + ClCl → CC(C)(C)C(C(=O)CCl)c1ccccc1 + Cl,-106,-102
CC(=O)C(c1ccccc1)c1ccc(C)cc1 + O[N+](=O)[O-] → CC(=O)C(c1ccccc1)c1ccc(C)cc1[N+](=O)[O-] + O,-128,-119
CC(=O)C(c1ccccc1)c1ccc(C)cc1 + C → CC=O + Cc1ccc(C(C)c2ccccc2)cc1,34,27
CC(=O)C(c1ccccc1)c1ccc(C)cc1 + ClCl → Cc1ccc(C(C(=O)CCl)c2ccccc2)cc1 + Cl,-106,-102
CC(=O)C(c1ccccc1)c1ccc(C)cc1 + O[N+](=O)[O-] → CC(=O)C(c1ccc(C)cc1)c1cccc([N+](=O)[O-])c1 + O,-131,-124
CC(=O)C(c1ccccc1)c1ccc(C)cc1 + ClCl → CC(=O)C(c1ccccc1)c1ccc(C)cc1Cl + Cl,-131,-127
CC(=O)C(c1ccccc1)c1ccc(C)cc1 + CN → CN=C(C)C(c1ccccc1)c1ccc(C)cc1 + O,-4,3
CC(=O)C(c1ccccc1)c1ccc(C)cc1 + [H][H] → Cc1ccc(C(c2ccccc2)C(C)O)cc1,-65,-26
CC(=O)C(c1ccccc1)c1ccc(C)cc1 + O → Cc1ccc(C(c2ccccc2)C(C)(O)O)cc1,-27,25
CC(=O)CC(Br)c1ccccc1 + C → BrCc1ccccc1 + CCC(C)=O,17,3
CC(=O)CC(Br)c1ccccc1 + CO → COC(C)(O)CC(Br)c1ccccc1,-41,18
CC(=O)CC(Br)c1ccccc1 + C#N → CC(O)(C#N)CC(Br)c1ccccc1,-41,9
CC(=O)CC(Br)c1ccccc1 + O[N+](=O)[O-] → CC(=O)CC(Br)c1ccc([N+](=O)[O-])cc1 + O,-128,-122
CC(=O)CC(Br)c1ccccc1 + N → CC(=O)CC(N)c1ccccc1 + Br,9,11
CC(=O)CC(Br)c1ccccc1 + C → CC(Br)c1ccccc1 + CC(C)=O,8,-3
CC(=O)CC(Br)c1ccccc1 + O[N+](=O)[O-] → CC(=O)CC(Br)c1cccc([N+](=O)[O-])c1 + O,-129,-122
CC(=O)CC(Br)c1ccccc1 + [H][H] → CC(O)CC(Br)c1ccccc1,-63,-26
CC(=O)CC(c1ccccc1)[N+](=O)[O-] + ClCl → CC(=O)CC(c1cccc(Cl)c1)[N+](=O)[O-] + Cl,-121,-118
CC(=O)CC(c1ccccc1)[N+](=O)[O-] + ClCl → CC(=O)CC(c1ccc(Cl)cc1)[N+](=O)[O-] + Cl,-121,-119
CC(=O)CC(c1ccccc1)[N+](=O)[O-] + 3 [H][H] → CC(=O)CC(N)c1ccccc1 + 2 O,-440,-426
CC(=O)CC(c1ccccc1)[N+](=O)[O-] + O[N+](=O)[O-] → CC(=O)CC(c1ccccc1[N+](=O)[O-])[N+](=O)[O-] + O,-112,-103
CC(=O)CC(c1ccccc1)[N+](=O)[O-] + ClCl → CC(=O)CC(Cl)(c1ccccc1)[N+](=O)[O-] + Cl,-88,-82
CC(=O)CC(c1ccccc1)[N+](=O)[O-] + C#N → CC(O)(C#N)CC(c1ccccc1)[N+](=O)[O-],-36,16
CC(=O)CC(c1ccccc1)[N+](=O)[O-] + ClCl → O=C(CCl)CC(c1ccccc1)[N+](=O)[O-] + Cl,-104,-101
CC(=O)CC(c1ccccc1)[N+](=O)[O-] + O → CC(O)(O)CC(c1ccccc1)[N+](=O)[O-],-22,31
CC(=O)NC(c1ccccc1)N(C)C + ClCl → CN(C)C(NC(=O)CCl)c1ccccc1 + Cl,-114,-109
CC(=O)NC(c1ccccc1)N(C)C + O[N+](=O)[O-] → CC(=O)NC(c1ccccc1[N+](=O)[O-])N(C)C + O,-118,-111
CC(=O)NC(c1ccccc1)N(C)C + O → CC(=O)O + CN(C)C(N)c1ccccc1,21,17
CC(=O)NC(c1ccccc1)N(C)C + C → CC(=O)NCN(C)C + Cc1ccccc1,20,5
CC(=O)NC(c1ccccc1)N(C)C + O[N+](=O)[O-] → CC(=O)NC(c1ccc([N+](=O)[O-])cc1)N(C)C + O,-128,-122
CC(=O)NC(c1ccccc1)N(C)C + ClCl → CC(=O)NC(c1cccc(Cl)c1)N(C)C + Cl,-124,-121
CC(=O)NC(c1ccccc1)N(C)C + ClCl → CC(=O)NC(Cl)(c1ccccc1)N(C)C + Cl,-116,-111
CC(=O)NC(c1ccccc1)N(C)C + ClCl → CC(=O)NC(c1ccc(Cl)cc1)N(C)C + Cl,-123,-121